Calculated electron affinities of radicals (isolated molecules, 298.15 K, from a machine-learned potential, ±2 kJ/mol):

radical: anion, electron affinity (kJ/mol)
- [NH]CC(N)CC(N)=O: [NH-]CC(N)CC(N)=O, 135
- NCC(N)[CH]C(N)=O: NCC(N)[CH-]C(N)=O, 167
- CN(C)C=CC(=O)OCC[O]: CN(C)C=CC(=O)OCC[O-], 189
- [CH2]C(=O)C1CC(S)OC1=O: [CH2-]C(=O)C1CC(S)OC1=O, 240
- CC(=O)C1CC([S])OC1=O: CC(=O)C1CC([S-])OC1=O, 287
- CC(=O)[C]1CC(S)OC1=O: CC(=O)[C-]1CC(S)OC1=O, 289
- [NH]C(=O)CC(N)CN: [NH-]C(=O)CC(N)CN, 292
- C#CCCOCOCB([O])O: C#CCCOCOCB([O-])O, 301
- [C]#CCCOCOCB(O)O: [C-]#CCCOCOCB(O)O, 357